Proton affinities, calculated (gas phase, 298.15 K, ±2 kJ/mol)

**N#Cc1ccc(C=O)o1**

ion formed,atom,proton affinity (kJ/mol)
N#Cc1ccc(C=[OH+])o1,O,797
[NH+]#Cc1ccc(C=O)o1,N,768

**CCCNS(=O)(=O)CCN**

ion formed,atom,proton affinity (kJ/mol)
CCCNS(=O)(=O)CC[NH3+],N,942

**Cc1ccc2nn[nH]c2c1**

ion formed,atom,proton affinity (kJ/mol)
Cc1ccc2[nH+]n[nH]c2c1,N,923
Cc1ccc2n[nH+][nH]c2c1,N,871